# Electron affinities of radicals (computed, gas phase, 298.15 K, from a machine-learned potential, ±2 kJ/mol)

{"radical": "C=CCC1[N]C1C", "anion": "C=CCC1[N-]C1C", "electron_affinity_kj_per_mol": 103.7}
{"radical": "C=CC1[N]C1[Si](C)(C)C", "anion": "C=CC1[N-]C1[Si](C)(C)C", "electron_affinity_kj_per_mol": 116.4}
{"radical": "CC(=O)CC1[N]C1C(C)(C)C", "anion": "CC(=O)CC1[N-]C1C(C)(C)C", "electron_affinity_kj_per_mol": 149.5}
{"radical": "CC(=O)NC1[N]C1C", "anion": "CC(=O)NC1[N-]C1C", "electron_affinity_kj_per_mol": 163.4}
{"radical": "CC(=O)C1[N]C1CF", "anion": "CC(=O)C1[N-]C1CF", "electron_affinity_kj_per_mol": 164.8}
{"radical": "[CH2]C(=O)NC1NC1C", "anion": "[CH2-]C(=O)NC1NC1C", "electron_affinity_kj_per_mol": 167.7}
{"radical": "[CH2]C(=O)NC1NC1c1cccs1", "anion": "[CH2-]C(=O)NC1NC1c1cccs1", "electron_affinity_kj_per_mol": 176.9}
{"radical": "CC(=O)[C]1NC1CF", "anion": "CC(=O)[C-]1NC1CF", "electron_affinity_kj_per_mol": 178.6}
{"radical": "CC(=O)[CH]C1NC1C(C)(C)C", "anion": "CC(=O)[CH-]C1NC1C(C)(C)C", "electron_affinity_kj_per_mol": 181.1}
{"radical": "C=CCC1[N]C1c1ccc(C#N)cc1", "anion": "C=CCC1[N-]C1c1ccc(C#N)cc1", "electron_affinity_kj_per_mol": 186.6}
{"radical": "CC#CC1[N]C1c1ccc(C#N)cc1", "anion": "CC#CC1[N-]C1c1ccc(C#N)cc1", "electron_affinity_kj_per_mol": 194.5}
{"radical": "[CH2]C(=O)NC1NC1CC(C)=O", "anion": "[CH2-]C(=O)NC1NC1CC(C)=O", "electron_affinity_kj_per_mol": 195.1}
{"radical": "CC(=O)CC1[N]C1NC(C)=O", "anion": "CC(=O)CC1[N-]C1NC(C)=O", "electron_affinity_kj_per_mol": 201.2}
{"radical": "[CH2]C(=O)CC1NC1C(C)(C)C", "anion": "[CH2-]C(=O)CC1NC1C(C)(C)C", "electron_affinity_kj_per_mol": 202.2}
{"radical": "CC(=O)NC1[N]C1c1cccs1", "anion": "CC(=O)NC1[N-]C1c1cccs1", "electron_affinity_kj_per_mol": 206.3}
{"radical": "CC#CC1N[C]1S(C)(=O)=O", "anion": "CC#CC1N[C-]1S(C)(=O)=O", "electron_affinity_kj_per_mol": 212.1}
{"radical": "CC#CC1[N]C1S(C)(=O)=O", "anion": "CC#CC1[N-]C1S(C)(=O)=O", "electron_affinity_kj_per_mol": 216.7}
{"radical": "[CH2]C(=O)OC1NC1F", "anion": "[CH2-]C(=O)OC1NC1F", "electron_affinity_kj_per_mol": 219.7}
{"radical": "[CH2]C(=O)C1NC1CF", "anion": "[CH2-]C(=O)C1NC1CF", "electron_affinity_kj_per_mol": 226.0}
{"radical": "CC(=O)[CH]C1NC1NC(C)=O", "anion": "CC(=O)[CH-]C1NC1NC(C)=O", "electron_affinity_kj_per_mol": 226.8}
{"radical": "[CH2]S(=O)(=O)C1NC1C#CC", "anion": "[CH2-]S(=O)(=O)C1NC1C#CC", "electron_affinity_kj_per_mol": 249.5}
{"radical": "CC(=O)[N]C1NC1C", "anion": "CC(=O)[N-]C1NC1C", "electron_affinity_kj_per_mol": 257.3}
{"radical": "[CH2]C(=O)CC1NC1NC(C)=O", "anion": "[CH2-]C(=O)CC1NC1NC(C)=O", "electron_affinity_kj_per_mol": 261.5}
{"radical": "CC(=O)OC1[N]C1F", "anion": "CC(=O)OC1[N-]C1F", "electron_affinity_kj_per_mol": 266.7}
{"radical": "CC(=O)CC1NC1[N]C(C)=O", "anion": "CC(=O)CC1NC1[N-]C(C)=O", "electron_affinity_kj_per_mol": 275.1}